# Bond dissociation enthalpies of CC(C)(O)CC=O, computed (isolated molecules, 298.15 K, ±1.8 kJ/mol)

bond	radicals formed	bond dissociation enthalpy (kJ/mol)
C-C	methyl radical, [CH3] + C[C](O)CC=O	356.8
C-O	C[C](C)CC=O + hydroxyl radical, [OH]	406.2
C-C	C[C](C)O + [CH2]C=O	335.9
C-C	[CH2]C(C)(C)O + formyl radical, [CH]=O	358.5
C-H	[CH2]C(C)(O)CC=O + hydrogen atom, [H]	430.4
O-H	CC(C)([O])CC=O + hydrogen atom, [H]	454.6
C-H	CC(C)(O)[CH]C=O + hydrogen atom, [H]	386.3
C-H	CC(C)(O)C[C]=O + hydrogen atom, [H]	374.5